## Tautomeric equilibria (computed, gas phase, 298.15 K, ±3 kJ/mol)

| tautomer A | tautomer B | ΔH (A to B) (kJ/mol) | ΔG (A to B) (kJ/mol) |
| --- | --- | --- | --- |
| C=Cc1cccc(OCOC(=C)O)c1 | C=Cc1cccc(OCOC(C)=O)c1 | -107 | -110 |